Isomers (computed, gas phase, 298.15 K)

C16H25FN2O2S (±0.3 kcal/mol)

isomer	ΔH relative to the lowest isomer listed (kcal/mol)
N[C@]1(C(=O)O)CC[C@H](F)CC[C@H]1/C=C/[C@H]1SC[C@H]2CCN[C@H]21	0.0
N[C@]1(C(=O)O)CC[C@@H](F)CC[C@H]1/C=C/[C@H]1SC[C@H]2CCN[C@@H]21	4.5
N[C@]1(C(=O)O)CC[C@H](F)CC[C@H]1/C=C\[C@@H]1SC[C@@H]2CCN[C@H]21	7.6
N[C@]1(C(=O)O)CC[C@H](F)CC[C@H]1/C=C\[C@@H]1SC[C@H]2CCN[C@@H]21	12.4

C5H8F3NO2S (±0.5 kcal/mol)

isomer	ΔH relative to the lowest isomer listed (kcal/mol)
O=C(NCC(F)(F)F)[C@H](O)CS	0.0
CSCOC(=O)NCC(F)(F)F	1.8
CSCNC(=O)OCC(F)(F)F	2.4
CC(=O)NCSCOC(F)(F)F	7.8
C[S@](=O)CN(C=O)CC(F)(F)F	28.2
CO/C(CS)=N/COC(F)(F)F	29.8
NCCOC(=S)COC(F)(F)F	30.1
CS(=O)(=O)C/C=N/CC(F)(F)F	30.3
C=CCS(=O)(=O)NCC(F)(F)F	30.5
CS(=O)(=O)C/N=C/CC(F)(F)F	30.6
C=CCNS(=O)(=O)CC(F)(F)F	35.8
C[S@](=O)CC(=N)OCC(F)(F)F	36.2

C7H10O3 (±0.5 kcal/mol)

isomer	ΔH relative to the lowest isomer listed (kcal/mol)
O=C[C@H]1CCC[C@@H]1C(=O)O	0.0
CC(=O)C[C@H]1CCOC1=O	0.8
CC(=O)O[C@H]1C[C@@H]1C(C)=O	20.4
CC(=O)O/C=C\[C@H]1C[C@H]1O	40.0
O=C(O)C[C@H]1C[C@@H]1[C@H]1CO1	41.7
CC(=O)O[C@H]1C[C@@H]1[C@H]1CO1	51.2

C10H16OS (±0.2 kcal/mol)

isomer	ΔH relative to the lowest isomer listed (kcal/mol)
C=C[C@H](C[C@@H](C=C)C(C)=O)SC	0.0
C=C[C@@H](C[C@@H](C=C)C(C)=O)SC	0.3

C18H30N2O2S (±1 kcal/mol)

isomer	ΔH relative to the lowest isomer listed (kcal/mol)
CC(=O)N[C@]1(NC(=O)C2CCCC2)CC[C@@]2(C)CCSCC[C@@H]21	0.0
NC[C@]12CC[C@H](C(=O)[C@@H]3CCC[C@@H](C(N)=O)C3)C[C@@H]1CCSC2	0.8
N#C[C@H]1CC[C@H](S(N)(=O)=O)[C@H]2C[C@@H](CCCC3CCCC3)C[C@@H]21	22.2
CC(=O)N[C@]12CCC[C@H]1[C@H](C)[C@]2(O)[C@@H](C)[C@H]1C[C@@H]2CCS[C@@H]2N1	25.3
O=C(C[C@]12CCNCS[C@@H]1CCCO2)[C@]12CCC[C@H]1CNCC2	47.8
CC(=O)[C@H]1CC[C@H](CN)[C@@H]1OC[C@H]1SCC[C@@H]2C[C@@H]3N[C@@H]3C[C@@H]21	57.9
C#C[C@H]1OCC[C@H]1CN1[C@H](OC)SC[C@@H]2CCCC[C@@]21N(C)C	110.9
C[C@H]([C@H]1CCNC1)[C@@]12CC[C@H]1S[C@@H](OCC/C=N/O)[C@@H]1CC[C@@H]12	129.1

C6H12ClNO (±0.19 kcal/mol)

isomer	ΔH relative to the lowest isomer listed (kcal/mol)
CN(C)[C@H]1CO[C@H](Cl)C1	0.0
CN(C)[C@H]1CO[C@@H](Cl)C1	1.1